## Isomers (calculated, isolated molecules, 298.15 K, machine-learned potential, ±0.02 eV)

### C12H14O3

| isomer | relative enthalpy (eV) |
| --- | --- |
| COC(=O)C/C(O)=C/c1ccc(C)cc1 | 0.000 |
| CC/C=C/C(=O)OCOc1ccccc1 | 0.554 |
| CO/C=C/C(=O)OCc1ccc(C)cc1 | 0.567 |
| COc1ccc(/C=C/C(=O)CCO)cc1 | 0.951 |
| O=C(/C=C/Oc1ccccc1)CCCO | 1.027 |
| COCCC(=O)/C=C/Oc1ccccc1 | 1.540 |

### C7H11NO3

| isomer | relative enthalpy (eV) |
| --- | --- |
| NC(=O)[C@@H]1CC[C@H](C(=O)O)C1 | 0.000 |
| CC(=O)NC(=O)C(=O)C(C)C | 0.617 |
| C=CCC(=N)OCCC(=O)O | 1.649 |

### C6H8FN

| isomer | relative enthalpy (eV) |
| --- | --- |
| N#C[C@@H]1CCC[C@H]1F | 0.000 |
| Cc1ccc(CF)[nH]1 | 0.019 |
| N#CC[C@@H](F)C1CC1 | 0.905 |
| N/C=C/C=C/C=C\F | 1.262 |
| C#C[C@@H]1CCN(F)C1 | 3.563 |

### C13H16Si

| isomer | relative enthalpy (eV) |
| --- | --- |
| C[Si](C)(C)c1ccc2ccccc2c1 | 0.000 |
| C[Si](C)(C)c1cccc2ccccc12 | 0.058 |
| Cc1ccc([C@H]2C=C[C@@H]([SiH3])C=C2)cc1 | 2.383 |
| [SiH3][C@H]1C=C[C@@H](Cc2ccccc2)C=C1 | 2.437 |

### C5H5BrO2S2

| isomer | relative enthalpy (eV) |
| --- | --- |
| CS(=O)(=O)c1cscc1Br | 0.000 |
| CS(=O)(=O)c1csc(Br)c1 | 0.030 |
| CS(=O)(=O)c1ccc(Br)s1 | 0.074 |

### C14H10FN

| isomer | relative enthalpy (eV) |
| --- | --- |
| Fc1cccc2cc(-c3ccccc3)[nH]c12 | 0.000 |
| Fc1ccc2c(-c3ccccc3)c[nH]c2c1 | 0.028 |
| Fc1cc2cccc(-c3ccccc3)c2[nH]1 | 0.124 |
| Fc1c[nH]c2cc(-c3ccccc3)ccc12 | 0.295 |
| N#CCc1cccc(-c2ccc(F)cc2)c1 | 0.368 |
| N#CCc1ccc(-c2ccc(F)cc2)cc1 | 0.404 |
| N#Cc1ccc(-c2cccc(CF)c2)cc1 | 0.423 |
| N#Cc1ccc(-c2ccc(CF)cc2)cc1 | 0.429 |
| N#Cc1cccc(Cc2ccc(F)cc2)c1 | 0.430 |
| N#Cc1ccc([C@@H](F)c2ccccc2)cc1 | 0.492 |
| N#C[C@@H](c1ccccc1)c1ccc(F)cc1 | 0.585 |
| CC#Cc1cccnc1-c1ccc(F)cc1 | 1.803 |